**Calculated isomers (isolated molecules, 298.15 K)**

**C4H4N4O (±0.8 kJ/mol)**

isomer: ΔH relative to the lowest isomer listed (kJ/mol)
O/N=C\c1nccnn1: 0.0
O/N=C/c1nccnn1: 1.0

**C6H11BO4S (±2 kJ/mol)**

COC(=O)[C@@H]1C[C@]1(C)SB(O)O: 0.0
OB(O)[C@@H]1CO[C@@H]2SCOC[C@@H]21: 77.8
C=C[C@@H](O/C=C\B(O)O)[S@](C)=O: 207.4
C=CO[C@@H](/C=C/[S@](C)=O)B(O)O: 227.5

**C9H15BrO (±0.9 kJ/mol)**

CC(C)[C@@H]1C[C@@H](Br)CCC1=O: 0.0
CC(C)[C@@H]1C[C@H](Br)CCC1=O: 2.0